**Computed conformers (isolated molecules, atoms numbered as in the SMILES, hydrogens last, ±0.1 kcal/mol)**

Nc1ccc([C@@H]2C=C[C@H](B(O)O)C=C2)cc1

conformer	shape	relative energy (kcal/mol)
1	H17-N1-C2-C3 156°; C4-C5-C6-C7 -141°; C8-C9-B10-O11 84°; C9-B10-O11-H25 -176°; C9-B10-O12-H26 -3°	0.00
2	H17-N1-C2-C3 27°; C4-C5-C6-C7 38°; C8-C9-B10-O11 -94°; C9-B10-O11-H25 -2°; C9-B10-O12-H26 -177°	0.01
3	H17-N1-C2-C3 157°; C4-C5-C6-C7 -95°; C8-C9-B10-O11 154°; C9-B10-O11-H25 -3°; C9-B10-O12-H26 3°	2.38
4	H17-N1-C2-C3 28°; C4-C5-C6-C7 54°; C8-C9-B10-O11 156°; C9-B10-O11-H25 -3°; C9-B10-O12-H26 -178°	2.78
5	H17-N1-C2-C3 155°; C4-C5-C6-C7 -124°; C8-C9-B10-O11 159°; C9-B10-O11-H25 176°; C9-B10-O12-H26 -178°	5.05

Nc1ccc([C@@H]2C=C[C@H]([C@H]3CO3)C=C2)cc1

conformer	shape	relative energy (kcal/mol)
1	H17-N1-C2-C3 28°; C4-C5-C6-C7 66°; C8-C9-C10-C11 92°	0.00
2	H17-N1-C2-C3 -27°; C4-C5-C6-C7 -107°; C8-C9-C10-C11 92°	0.03
3	H17-N1-C2-C3 156°; C4-C5-C6-C7 61°; C8-C9-C10-C11 -27°	0.25
4	H17-N1-C2-C3 28°; C4-C5-C6-C7 66°; C8-C9-C10-C11 -143°	0.58